Calculated tautomers (isolated molecules, 298.15 K, machine-learned potential, ±0.02 eV)

tautomer A,tautomer B,ΔH (A to B) (eV),ΔG (A to B) (eV)
CC(O)=C1CCCC(C)N1,CC(=O)C1CCCC(C)N1,-0.295,-0.299
C=C(O)C1CCCC(C)N1,CC(=O)C1CCCC(C)N1,-0.408,-0.432